One bond to hydrogen stretched or pressed: calculated positions (Å) and forces (eV/Å, ±0.009); atoms in the order of the SMILES, hydrogens last

molecule	bond	relaxed length (Å)	length (Å)	force on H, away from its neighbour (eV/Å)	energy above the relaxed shape (eV)
C#C/C=C\COC=C	C8–H16	1.08	0.99	3.98	0.16
N#CC[C@H]1C=CCC[C@@H]1F	C4–H13	1.10	1.21	-2.53	0.15

C#C/C=C\COC=C:

{"atoms": ["C", "C", "C", "C", "C", "O", "C", "C", "H", "H", "H", "H", "H", "H", "H", "H"],
 "positions": [[-2.69, 0.12, 1.35], [-1.6, -0.41, 1.42], [-0.31, -1.01, 1.53], [0.5, -1.23, 0.49], [0.16, -0.94, -0.93], [1.25, -0.33, -1.61], [1.47, 0.98, -1.35], [0.78, 1.79, -0.55], [-3.64, 0.57, 1.28], [0.01, -1.28, 2.53], [1.47, -1.68, 0.67], [-0.01, -1.87, -1.47], [-0.73, -0.33, -1.01], [2.33, 1.33, -1.91], [-0.07, 1.47, 0.04], [1.07, 2.73, -0.48]],
 "forces": [[0.02, -0.01, 0.01], [0.0, 0.0, 0.01], [-0.05, 0.02, 0.02], [0.03, -0.01, -0.01], [-0.01, 0.0, 0.0], [0.04, 0.02, -0.02], [-0.07, -0.1, 0.01], [-1.1, -3.65, -0.27], [0.0, 0.0, -0.01], [0.0, 0.0, 0.0], [0.0, 0.0, 0.0], [0.0, 0.0, 0.0], [0.0, 0.01, 0.0], [0.0, 0.0, 0.0], [-0.01, -0.07, -0.01], [1.15, 3.8, 0.28]]}

N#CC[C@H]1C=CCC[C@@H]1F:

{"atoms": ["N", "C", "C", "C", "C", "C", "C", "C", "C", "F", "H", "H", "H", "H", "H", "H", "H", "H", "H", "H"],
 "positions": [[1.17, -1.33, 2.92], [1.6, -0.89, 1.93], [2.09, -0.32, 0.68], [0.95, 0.02, -0.28], [0.15, -1.2, -0.66], [-1.18, -1.2, -0.78], [-2.03, 0.02, -0.57], [-1.19, 1.29, -0.57], [0.04, 1.09, 0.29], [0.76, 2.28, 0.37], [2.66, 0.58, 0.91], [2.77, -1.04, 0.22], [1.46, 0.49, -1.27], [0.71, -2.12, -0.82], [-1.68, -2.13, -1.02], [-2.79, 0.07, -1.35], [-2.57, -0.08, 0.37], [-1.76, 2.14, -0.19], [-0.86, 1.53, -1.58], [-0.26, 0.83, 1.31]],
 "forces": [[0.03, 0.03, -0.07], [-0.05, -0.04, 0.08], [0.02, 0.06, -0.1], [0.96, 0.8, -1.84], [0.06, 0.08, -0.05], [0.0, 0.0, 0.02], [0.0, 0.01, 0.0], [0.0, -0.01, 0.02], [0.06, 0.07, -0.14], [-0.02, -0.01, 0.02], [-0.01, -0.01, 0.0], [0.01, 0.0, 0.0], [-1.08, -0.96, 2.08], [0.01, 0.0, 0.0], [0.0, 0.0, 0.0], [-0.01, 0.0, -0.01], [0.0, 0.0, 0.01], [-0.01, 0.0, 0.0], [0.01, 0.0, -0.01], [0.01, -0.02, 0.01]]}